# Conformers, calculated (gas phase, atoms numbered as in the SMILES, hydrogens last, from a machine-learned potential, ±0.4 kJ/mol)

## CSc1c(S(N)(=O)=O)ccc2c1C[C@](O)(F)C2

{"conformer": "1", "shape": "C1-S2-C3-C4 -89°; C3-C4-S5-N6 -59°; C4-S5-N6-H21 -69°; C13-C14-O15-H27 -180°", "delta_e_kj_per_mol": 0.0}
{"conformer": "2", "shape": "C1-S2-C3-C4 -92°; C3-C4-S5-N6 -62°; C4-S5-N6-H21 -136°; C13-C14-O15-H27 180°", "delta_e_kj_per_mol": 4.0}
{"conformer": "3", "shape": "C1-S2-C3-C4 -94°; C3-C4-S5-N6 -62°; C4-S5-N6-H21 -136°; C13-C14-O15-H27 -52°", "delta_e_kj_per_mol": 4.4}
{"conformer": "4", "shape": "C1-S2-C3-C4 91°; C3-C4-S5-N6 62°; C4-S5-N6-H21 136°; C13-C14-O15-H27 -54°", "delta_e_kj_per_mol": 4.8}
{"conformer": "5", "shape": "C1-S2-C3-C4 109°; C3-C4-S5-N6 -60°; C4-S5-N6-H21 102°; C13-C14-O15-H27 -178°", "delta_e_kj_per_mol": 11.4}

## CSc1c(S)ccc2c(N)cncc12

{"conformer": "1", "shape": "C1-S2-C3-C4 -84°; C3-C4-S5-H18 -9°; C8-C9-N10-H21 -44°", "delta_e_kj_per_mol": 0.0}
{"conformer": "2", "shape": "C1-S2-C3-C4 91°; C3-C4-S5-H18 6°; C8-C9-N10-H21 170°", "delta_e_kj_per_mol": 0.1}
{"conformer": "3", "shape": "C1-S2-C3-C4 81°; C3-C4-S5-H18 11°; C8-C9-N10-H21 -169°", "delta_e_kj_per_mol": 0.4}

## CSc1c(Sc2cocn2)ccn1/C=C/CO

{"conformer": "1", "shape": "C1-S2-C3-C4 92°; C3-C4-S5-C6 -105°; C4-S5-C6-C7 -121°; C12-N13-C14-C15 -5°; C14-C15-C16-O17 -116°", "delta_e_kj_per_mol": 0.0}
{"conformer": "2", "shape": "C1-S2-C3-C4 93°; C3-C4-S5-C6 -105°; C4-S5-C6-C7 -121°; C12-N13-C14-C15 -9°; C14-C15-C16-O17 120°", "delta_e_kj_per_mol": 0.1}
{"conformer": "3", "shape": "C1-S2-C3-C4 82°; C3-C4-S5-C6 -101°; C4-S5-C6-C7 -1°; C12-N13-C14-C15 -5°; C14-C15-C16-O17 -118°", "delta_e_kj_per_mol": 3.2}
{"conformer": "4", "shape": "C1-S2-C3-C4 -80°; C3-C4-S5-C6 -83°; C4-S5-C6-C7 2°; C12-N13-C14-C15 -2°; C14-C15-C16-O17 119°", "delta_e_kj_per_mol": 3.5}
{"conformer": "5", "shape": "C1-S2-C3-C4 -86°; C3-C4-S5-C6 -79°; C4-S5-C6-C7 112°; C12-N13-C14-C15 7°; C14-C15-C16-O17 -120°", "delta_e_kj_per_mol": 4.7}

## CSc1c(Sc2cocn2)ccn1/C=C\CO

{"conformer": "1", "shape": "C1-S2-C3-C4 96°; C3-C4-S5-C6 -104°; C4-S5-C6-C7 -122°; C12-N13-C14-C15 -31°; C14-C15-C16-O17 86°", "delta_e_kj_per_mol": 0.0}
{"conformer": "2", "shape": "C1-S2-C3-C4 -100°; C3-C4-S5-C6 -84°; C4-S5-C6-C7 2°; C12-N13-C14-C15 32°; C14-C15-C16-O17 -86°", "delta_e_kj_per_mol": 3.2}
{"conformer": "3", "shape": "C1-S2-C3-C4 -74°; C3-C4-S5-C6 -83°; C4-S5-C6-C7 0°; C12-N13-C14-C15 -31°; C14-C15-C16-O17 86°", "delta_e_kj_per_mol": 4.4}
{"conformer": "4", "shape": "C1-S2-C3-C4 -73°; C3-C4-S5-C6 -83°; C4-S5-C6-C7 1°; C12-N13-C14-C15 -40°; C14-C15-C16-O17 -139°", "delta_e_kj_per_mol": 6.2}
{"conformer": "5", "shape": "C1-S2-C3-C4 -101°; C3-C4-S5-C6 -80°; C4-S5-C6-C7 108°; C12-N13-C14-C15 36°; C14-C15-C16-O17 -94°", "delta_e_kj_per_mol": 6.3}

## CSc1c([N+](=O)[O-])nnnc1S(=O)(=O)NC(=O)/C=N\O

{"conformer": "1", "shape": "C1-S2-C3-C4 93°; C3-C4-N5-O6 -76°; N10-C11-S12-O13 94°; C11-S12-N15-C16 -60°; S12-N15-C16-O17 -4°; hydrogen bond N15-H···O20 1.91 Å", "delta_e_kj_per_mol": 0.0}
{"conformer": "2", "shape": "C1-S2-C3-C4 -89°; C3-C4-N5-O6 -103°; N10-C11-S12-O13 -122°; C11-S12-N15-C16 -65°; S12-N15-C16-O17 -3°; hydrogen bond N15-H···O20 1.91 Å", "delta_e_kj_per_mol": 4.3}
{"conformer": "3", "shape": "C1-S2-C3-C4 91°; C3-C4-N5-O6 -79°; N10-C11-S12-O13 9°; C11-S12-N15-C16 -55°; S12-N15-C16-O17 2°; hydrogen bond N15-H···O20 1.93 Å", "delta_e_kj_per_mol": 9.9}

## CSc1c[nH]c(/N=C/C2CCCCC2)c1

{"conformer": "1", "shape": "C1-S2-C3-C4 -98°; N5-C6-N7-C8 -167°; N7-C8-C9-C10 -118°; C8 on C9 equatorial", "delta_e_kj_per_mol": 0.0}
{"conformer": "2", "shape": "C1-S2-C3-C4 -100°; N5-C6-N7-C8 -168°; N7-C8-C9-C10 -118°; C8 on C9 equatorial", "delta_e_kj_per_mol": 0.0}
{"conformer": "3", "shape": "C1-S2-C3-C4 -104°; N5-C6-N7-C8 166°; N7-C8-C9-C10 1°; C8 on C9 equatorial", "delta_e_kj_per_mol": 0.2}
{"conformer": "4", "shape": "C1-S2-C3-C4 -1°; N5-C6-N7-C8 168°; N7-C8-C9-C10 -120°; C8 on C9 equatorial", "delta_e_kj_per_mol": 4.0}
{"conformer": "5", "shape": "C1-S2-C3-C4 -39°; N5-C6-N7-C8 -167°; N7-C8-C9-C10 -117°; C8 on C9 equatorial", "delta_e_kj_per_mol": 5.8}